Computed reaction thermochemistry (gas phase, 298.15 K, ±4 kJ/mol):

reaction: type; heat of reaction (kJ/mol)
- CNc1cnncc1O + nitric acid, O[N+](=O)[O-] -> CNc1cnnc([N+](=O)[O-])c1O + water, O: nitration of the aromatic ring with nitric acid; -132.2
- CNc1cnncc1O + chlorine, ClCl -> CNc1c(O)cnnc1Cl + hydrogen chloride, Cl: chlorination of the aromatic ring; -117.1
- C[Si](C)(C)C(Oc1nn[nH]n1)Oc1ncc(CCCO)o1 + chlorine, ClCl -> C[Si](C)(C)C(Oc1nn[nH]n1)Oc1ncc(CC(Cl)CO)o1 + hydrogen chloride, Cl: chlorination of a saturated carbon; -138.3
- C[Si](C)(C)C(Oc1nn[nH]n1)Oc1ncc(CCCO)o1 -> C=CCc1cnc(OC(Oc2nn[nH]n2)[Si](C)(C)C)o1 + water, O: loss of water; 39.6
- Nc1ccc(NC(=O)COC(=O)C2SCNC2NCCCO)cn1 + water, O -> Nc1ccc(N)nc1 + O=C(O)COC(=O)C1SCNC1NCCCO: hydrolysis of the C(=O)-N bond; 38.0
- Nc1ccc(NC(=O)COC(=O)C2SCNC2NCCCO)cn1 + chlorine, ClCl -> Nc1cc(Cl)c(NC(=O)COC(=O)C2SCNC2NCCCO)cn1 + hydrogen chloride, Cl: chlorination of the aromatic ring; -104.3
- C1=C(c2ccco2)C1C1CCC1 + hydrogen, [H][H] -> CCC(C)C1C=C1c1ccco1: opening of the four-membered ring with hydrogen; -145.6
- C1=C(c2ccco2)C1C1CCC1 + water, O -> OC1(c2ccco2)CC1C1CCC1: addition of water to the C=C bond; -127.3